Computed enthalpies of homolysis (gas phase, 298.15 K, machine-learned potential, ±0.02 eV):

C=CC(N)(C#N)CS(C)(=O)=O

bond: radicals formed; enthalpy of homolysis (eV)
C-H: C=[C]C(N)(C#N)CS(C)(=O)=O + hydrogen atom, [H]; 4.776
C-H: [CH]=CC(N)(C#N)CS(C)(=O)=O + hydrogen atom, [H]; 4.757
N-H: C=CC([NH])(C#N)CS(C)(=O)=O + hydrogen atom, [H]; 4.470
C-H: [CH2]S(=O)(=O)CC(N)(C#N)C=C + hydrogen atom, [H]; 4.464
C-H: C=CC(N)(C#N)[CH]S(C)(=O)=O + hydrogen atom, [H]; 4.373
C-C: C=C[C](N)CS(C)(=O)=O + [C]#N; 3.961
C-C: vinyl radical, [CH]=C + CS(=O)(=O)C[C](N)C#N; 3.382
C-S: C=CC(N)(C#N)C[S](=O)=O + methyl radical, [CH3]; 3.068
C-S: [CH2]C(N)(C#N)C=C + C[S](=O)=O; 3.061
C-N: C=C[C](C#N)CS(C)(=O)=O + amino radical, [NH2]; 2.859
C-C: C=C[C](N)C#N + [CH2]S(C)(=O)=O; 2.752

C=C(c1ccco1)C1CO1

C-C: C=[C]C1CO1 + [c]1ccco1; 5.401
C-H: C=C(c1c[c]co1)C1CO1 + hydrogen atom, [H]; 5.205
C-H: C=C(c1cc[c]o1)C1CO1 + hydrogen atom, [H]; 5.199
C-H: C=C(c1[c]cco1)C1CO1 + hydrogen atom, [H]; 5.189
C-H: [CH]=C(c1ccco1)C1CO1 + hydrogen atom, [H]; 4.950
C-H: C=C(c1ccco1)C1[CH]O1 + hydrogen atom, [H]; 4.516
C-C: C=[C]c1ccco1 + [CH]1CO1; 4.385
C-H: C=C([C]1CO1)c1ccco1 + hydrogen atom, [H]; 4.137